# Conformers (calculated, gas phase, atoms numbered as in the SMILES, hydrogens last, machine-learned potential, ±0.4 kJ/mol)

## C1CC[C@@H]2[C@@H](C1)C[C@H]2NCc1nn[nH]n1

conformer: shape | relative energy (kJ/mol)
- 1: C7-C8-N9-C10 -75°; C8-N9-C10-C11 60°; N9-C10-C11-N12 62°; C8 on C4 equatorial; C7 on C5 equatorial | 0.0
- 2: C7-C8-N9-C10 -177°; C8-N9-C10-C11 -65°; N9-C10-C11-N12 131°; C8 on C4 equatorial; C7 on C5 equatorial | 0.1
- 3: C7-C8-N9-C10 173°; C8-N9-C10-C11 -175°; N9-C10-C11-N12 60°; C8 on C4 equatorial; C7 on C5 equatorial | 3.9
- 4: C7-C8-N9-C10 174°; C8-N9-C10-C11 174°; N9-C10-C11-N12 -58°; C8 on C4 equatorial; C7 on C5 equatorial | 5.5
- 5: C7-C8-N9-C10 176°; C8-N9-C10-C11 177°; N9-C10-C11-N12 131°; C8 on C4 equatorial; C7 on C5 equatorial | 7.4

## C1CC[C@@H]2[C@@H](C1)CC[C@@H]1CCCOCC[C@@H]12

- 1: C16 on C4 equatorial; C7 on C5 equatorial; C3 on C4 equatorial; C6 on C5 equatorial; C10 on C9 equatorial; C15 on C16 axial | 0.0
- 2: C16 on C4 equatorial; C7 on C5 equatorial; C3 on C4 equatorial; C6 on C5 equatorial; C10 on C9 equatorial; C15 on C16 axial | 12.8
- 3: C16 on C4 equatorial; C7 on C5 equatorial; C3 on C4 equatorial; C6 on C5 equatorial; C10 on C9 equatorial; C15 on C16 axial | 17.3
- 4: differs in other angles | 29.1

## C1CC[C@@H]2[C@@H](C1)CC[C@H]1CCCOCC[C@@H]12

conformer: shape; relative energy (kJ/mol)
- 1: differs in other angles; 0.0
- 2: differs in other angles; 11.2
- 3: differs in other angles; 15.9
- 4: differs in other angles; 29.1
- 5: differs in other angles; 29.8

## C1CC[C@@H]2[C@@H](C1)CC[C@@H]1CCCS[C@H]12

- 1: differs in other angles; 0.0
- 2: differs in other angles; 5.5
- 3: differs in other angles; 29.4

## C1CC[C@@H]2[C@H](C1)CC[C@@H]1CCCS[C@@H]12

- 1: differs in other angles; 0.0
- 2: differs in other angles; 6.1
- 3: differs in other angles; 16.9
- 4: differs in other angles; 20.0
- 5: differs in other angles; 26.6

## C1CC[C@@H]2[C@H](C1)CC[C@@H]1CCCS[C@H]12

- 1: differs in other angles; 0.0
- 2: differs in other angles; 2.1
- 3: differs in other angles; 13.6
- 4: differs in other angles; 24.8